Reaction enthalpies from bond strengths (computed, isolated molecules, 298.15 K, bond dissociation enthalpies in kJ/mol, ±2 kJ/mol):

CC(=O)Nc1ccc(N)nc1 + O (water) → CO (methanol) + Nc1ccc(NC=O)cn1; broken C-C in CC(=O)Nc1ccc(N)nc1 368, O-H in O (water) 496; formed C-O in CO (methanol) 384, C-H in Nc1ccc(NC=O)cn1 394; ΔH 864 - 778 = 86 kJ/mol

CC(=O)Nc1ccc(NC(C)=O)nc1 + S (hydrogen sulfide) → CC(=O)NS + CC(=O)Nc1ccccn1 (2-acetamidopyridine); broken N-C in CC(=O)Nc1ccc(NC(C)=O)nc1 460, S-H in S (hydrogen sulfide) 380; formed N-S in CC(=O)NS 304, C-H in CC(=O)Nc1ccccn1 (2-acetamidopyridine) 478; ΔH 840 - 782 = 58 kJ/mol

CC(=O)Nc1ccc(S(C)(=O)=O)nc1 + OO (hydrogen peroxide) → CC(=O)Nc1ccc(O)nc1 + CS(=O)(=O)O; broken C-S in CC(=O)Nc1ccc(S(C)(=O)=O)nc1 326, O-O in OO (hydrogen peroxide) 210; formed C-O in CC(=O)Nc1ccc(O)nc1 480, S-O in CS(=O)(=O)O 378; ΔH 536 - 858 = -322 kJ/mol

CC(=O)Oc1ccc(Br)cn1 + Cl (hydrogen chloride) → CCl (chloromethane) + O=COc1ccc(Br)cn1; broken C-C in CC(=O)Oc1ccc(Br)cn1 388, Cl-H in Cl (hydrogen chloride) 431; formed C-Cl in CCl (chloromethane) 350, C-H in O=COc1ccc(Br)cn1 408; ΔH 819 - 758 = 61 kJ/mol

CC(=O)Oc1ccc(C#N)nc1 + ClCl (chlorine) → CC(=O)Oc1ccc(C#N)nc1Cl + Cl (hydrogen chloride); broken C-H in CC(=O)Oc1ccc(C#N)nc1 455, Cl-Cl in ClCl (chlorine) 242; formed C-Cl in CC(=O)Oc1ccc(C#N)nc1Cl 387, H-Cl in Cl (hydrogen chloride) 431; ΔH 697 - 818 = -121 kJ/mol